Calculated tautomeric equilibria (isolated molecules, 298.15 K, ±0.3 to 1 kcal/mol)

tautomer A: tautomer B | ΔH (A to B) (kcal/mol) | ΔG (A to B) (kcal/mol) | B at equilibrium (%)
- O=C(S)CCCl: OC(=S)CCCl | 4.2 | 5.0 | <1
- O=C(S)CCCl: OC(S)=CCCl | 16.9 | 17.0 | <1
- C=Cc1cc(=O)[nH]c(=O)[nH]1: C=Cc1cc(O)[nH]c(=O)n1 | 20.0 | 20.1 | <1
- C=Cc1cc(=O)[nH]c(=O)[nH]1: C=Cc1cc(=O)nc(O)[nH]1 | 17.4 | 17.3 | <1
- C=Cc1cc(=O)[nH]c(=O)[nH]1: C=CC1=NC(=O)NC(=O)C1 | 13.8 | 13.5 | <1
- C=Cc1cc(=O)[nH]c(=O)[nH]1: C=Cc1cc(O)nc(=O)[nH]1 | 11.1 | 11.3 | <1
- CC=C(O)CC(F)(F)F: CCC(=O)CC(F)(F)F | -9.1 | -9.2 | >99
- CC=C(O)CC(F)(F)F: CCC(O)=CC(F)(F)F | -0.5 | -0.2 | 60
- CN(C)C#COC(=O)c1nnc2c(C(N)=O)onc2c1[N+](=O)[O-]: CN(C)C#COC(=O)c1nnc2c(C(=N)O)onc2c1[N+](=O)[O-] | 12.6 | 12.8 | <1
- COCC(=O)NCN: COCC(O)=NCN | 15.6 | 16.0 | <1
- COCC(=O)NCN: COC=C(O)NCN | 26.3 | 27.1 | <1
- CC(CC#N)[N+](=O)[O-]: CC(CC#N)=[N+]([O-])O | 11.2 | 10.6 | <1
- CC(=O)C1CN(C#N)CCO1: CC(O)=C1CN(C#N)CCO1 | 8.3 | 8.5 | <1
- CC(=O)C1CN(C#N)CCO1: C=C(O)C1CN(C#N)CCO1 | 11.0 | 11.4 | <1
- CC(=O)NCC(=O)Nc1cccc(CO)c1: C=C(O)NCC(=O)Nc1cccc(CO)c1 | 25.0 | 25.5 | <1
- CC(=O)NCC(=O)Nc1cccc(CO)c1: CC(=O)NC=C(O)Nc1cccc(CO)c1 | 24.2 | 23.5 | <1
- CC(=O)NCC(=O)Nc1cccc(CO)c1: CC(O)=NCC(=O)Nc1cccc(CO)c1 | 12.5 | 12.1 | <1
- CC(=O)NCC(=O)Nc1cccc(CO)c1: CC(O)=NCC(O)=Nc1cccc(CO)c1 | 25.7 | 26.4 | <1
- O=C(CS)OP(=O)(O)O: O=P(O)(O)OC(O)C=S | 24.1 | 24.2 | <1
- O=C(CS)OP(=O)(O)O: O=P(O)(O)OC(O)=CS | 19.3 | 19.0 | <1
- CCCNC(=O)c1cccc(O)c1: CCCNC(=O)C1=CC=CC(=O)C1 | 18.0 | 17.3 | <1
- CCCNC(=O)c1cccc(O)c1: CCCN=C(O)C1=CC=CC(=O)C1 | 30.3 | 29.7 | <1
- CCCNC(=O)c1cccc(O)c1: CCCN=C(O)c1cccc(O)c1 | 13.7 | 13.8 | <1
- CC(=O)OCCCC(C)C: C=C(O)OCCCC(C)C | 25.5 | 26.2 | <1
- Sc1ccc2cc(C3CC3)oc2c1: S=C1C=Cc2cc(C3CC3)oc2C1 | 21.7 | 22.2 | <1